Reaction thermochemistry (calculated, gas phase, 298.15 K, ±0.8 kcal/mol)

reaction	reaction enthalpy (kcal/mol)
CC(=O)Nc1cnc(C2CC2)nc1 + chlorine (ClCl) -> O=C(CCl)Nc1cnc(C2CC2)nc1 + hydrogen chloride (Cl)	-26.9
CC(=O)Nc1cnc(C2CC2)nc1 + chlorine (ClCl) -> CC(=O)Nc1cnc(C2CC2)nc1Cl + hydrogen chloride (Cl)	-32.8
CC(=O)Nc1cnc(C=O)nc1 + chlorine (ClCl) -> O=Cc1ncc(NC(=O)CCl)cn1 + hydrogen chloride (Cl)	-26.2
CC(=O)Nc1cnc(C=O)nc1 + chlorine (ClCl) -> CC(=O)Nc1cnc(C=O)nc1Cl + hydrogen chloride (Cl)	-32.0
CC(=O)Nc1cnc(CN)nc1 + chlorine (ClCl) -> CC(=O)Nc1cnc(C(N)Cl)nc1 + hydrogen chloride (Cl)	-34.3
CC(=O)Nc1cnc(CN)nc1 + methane (C) -> ethane (CC) + NCc1ncc(NC=O)cn1	9.0